Calculated isomers (isolated molecules, 298.15 K):

C11H14F3N5O2 (±1.3 kJ/mol):

isomer: ΔH relative to the lowest isomer listed (kJ/mol)
C[C@H]1CN[C@H](NC(=O)Nc2cnccn2)[C@@H]1OC(F)(F)F: 7
C[C@H]1CN[C@@H](NC(=O)Nc2cnccn2)[C@@H]1OC(F)(F)F: 4
C[C@H]1CN[C@H](NC(=O)Nc2cnccn2)[C@H]1OC(F)(F)F: 1
C[C@H]1CN[C@@H](NC(=O)Nc2cnccn2)[C@H]1OC(F)(F)F: 0

C9H14O (±0.8 kJ/mol):

CC[C@@H]1C=C[C@@H](CO)C=C1: 1
CC[C@@H]1C=C[C@H](CO)C=C1: 0

C13H18Cl2FN3OS3 (±1.4 kJ/mol):

C#C[C@]1(N)S[C@H]2[C@@H](C[C@]1(N)Cl)[C@H](S)SC[C@@](F)(Cl)[C@]2(C)C(N)=O: 17
C#C[C@]1(N)S[C@H]2[C@@H](C[C@]1(N)Cl)[C@H](S)SC[C@](F)(Cl)[C@@]2(C)C(N)=O: 5
C#C[C@]1(N)S[C@H]2[C@H](C[C@@]1(N)Cl)[C@@H](S)SC[C@@](F)(Cl)[C@]2(C)C(N)=O: 4
C#C[C@]1(N)S[C@H]2[C@H](C[C@@]1(N)Cl)[C@H](S)SC[C@@](F)(Cl)[C@]2(C)C(N)=O: 0

C4H9NSi (±0.7 kJ/mol):

C=C[C@H]1N[C@H]1[SiH3]: 5
C=C[C@H]1N[C@@H]1[SiH3]: 0